# Vibrations (calculated, gas phase, harmonic)

## C=C[C@@H](S/C=C\N(C)C)c1cccs1, C11H15NS2

Vibrational wavenumbers, cm⁻¹: 16, 26, 49, 75, 91, 107, 148, 164, 191, 196, 237, 249, 268, 291, 334, 363, 372, 418, 484, 511, 584, 588, 631, 692, 704, 718, 732, 760, 777, 818, 846, 870, 886, 915, 929, 933, 959, 1003, 1055, 1078, 1081, 1092, 1121, 1127, 1167, 1177, 1223, 1246, 1270, 1281, 1318, 1340, 1374, 1393, 1402, 1449, 1458, 1473, 1476, 1495, 1502, 1515, 1528, 1575, 1649, 1681, 2981, 2989, 3066, 3087, 3090, 3134, 3141, 3141, 3143, 3168, 3196, 3211, 3226, 3238, 3256
Zero-point energy: 619 kJ/mol
Entropy at 298.15 K (vibrations below 60 cm^-1 counted as 60): 526.8 J/(mol K)
Rotational constants (GHz): 0.908, 0.353, 0.316

## C=C[C@@H](S/C=C\N)C(=O)O, C6H9NO2S

Vibrational wavenumbers, cm⁻¹: 23, 48, 58, 82, 134, 185, 222, 243, 276, 374, 412, 465, 500, 581, 595, 612, 640, 667, 715, 729, 798, 829, 909, 945, 955, 995, 1018, 1086, 1133, 1157, 1173, 1215, 1284, 1307, 1319, 1376, 1399, 1465, 1620, 1682, 1691, 1810, 3105, 3143, 3184, 3186, 3223, 3240, 3527, 3675, 3764
Zero-point energy: 387 kJ/mol
Entropy at 298.15 K (vibrations below 60 cm^-1 counted as 60): 445.5 J/(mol K)
Rotational constants (GHz): 1.446, 0.895, 0.686

## C=C[C@@H](S/C=C/NC(C)=O)C(C)(C)C, C11H19NOS

Vibrational wavenumbers, cm⁻¹: 22, 27, 34, 49, 55, 91, 110, 118, 167, 201, 212, 230, 257, 268, 270, 298, 327, 334, 351, 366, 399, 411, 441, 484, 510, 513, 611, 642, 648, 766, 812, 818, 846, 914, 931, 951, 954, 964, 982, 992, 996, 998, 1019, 1045, 1054, 1058, 1151, 1187, 1194, 1238, 1255, 1265, 1279, 1285, 1303, 1316, 1337, 1402, 1403, 1407, 1433, 1459, 1474, 1485, 1489, 1490, 1496, 1510, 1511, 1517, 1523, 1680, 1683, 1771, 3027, 3030, 3034, 3041, 3054, 3099, 3103, 3107, 3113, 3116, 3123, 3129, 3139, 3145, 3161, 3169, 3226, 3233, 3644
Zero-point energy: 740 kJ/mol
Entropy at 298.15 K (vibrations below 60 cm^-1 counted as 60): 566.2 J/(mol K)
Rotational constants (GHz): 1.241, 0.235, 0.219